Distorted molecules, calculated positions (nm) and forces (kJ/mol/nm, ±9). Atoms in the order of the SMILES, hydrogens last

CCCC(O)(O)OC(C)=O

Energy above the relaxed shape: 26.1 kJ/mol

atom,x (nm),y (nm),z (nm),Fx (kJ/mol/nm),Fy (kJ/mol/nm),Fz (kJ/mol/nm)
C1,-0.2083,-0.2109,0.1956,1044,98,1992
C2,-0.0897,-0.1895,0.1069,-53,1404,-931
C3,-0.0761,-0.0396,0.0652,-182,-1100,762
C4,0.0412,-0.0170,-0.0252,-516,4,-947
O5,0.0237,-0.0854,-0.1437,-2109,-537,1008
O6,0.1577,-0.0509,0.0340,-86,-126,1667
O7,0.0353,0.1269,-0.0542,378,45,-36
C8,0.1304,0.1733,-0.1338,1223,-378,-661
C9,0.1236,0.3197,-0.1540,-1067,798,-1039
O10,0.2199,0.1051,-0.1843,-885,170,551
H11,-0.1957,-0.1546,0.2939,-224,-598,-1138
H12,-0.2973,-0.1776,0.1490,-984,169,-372
H13,-0.2129,-0.3169,0.2206,-365,67,31
H14,0.0011,-0.2201,0.1541,585,-232,349
H15,-0.1006,-0.2472,0.0161,18,-209,-213
H16,-0.0620,0.0205,0.1559,-35,3,-265
H17,-0.1679,-0.0078,0.0148,279,52,18
H18,0.0947,-0.0668,-0.2002,1664,455,-1181
H19,0.2306,-0.0312,-0.0225,626,248,-775
H20,0.1787,0.3531,-0.2433,-96,-438,423
H21,0.1641,0.3693,-0.0683,188,269,543
H22,0.0180,0.3515,-0.1659,600,-166,217

N=C(CC(=O)O)Cc1ccccc1

Energy above the relaxed shape: 28.1 kJ/mol

atom,x (nm),y (nm),z (nm),Fx (kJ/mol/nm),Fy (kJ/mol/nm),Fz (kJ/mol/nm)
N1,-0.0178,0.1613,-0.0545,9,-12,16
C2,-0.0166,0.1218,0.0665,-16,11,-7
C3,-0.0371,0.2201,0.1787,3,-10,31
C4,-0.0231,0.3699,0.1524,-1,-47,-77
O5,-0.0142,0.4460,0.2450,2,50,54
O6,-0.0245,0.4109,0.0262,-3,3,13
C7,0.0019,-0.0218,0.1109,44,-8,-16
C8,0.0127,-0.1201,-0.0019,48,-151,-195
C9,0.1364,-0.1487,-0.0594,960,-805,-1122
C10,0.1538,-0.2387,-0.1699,-6073,1373,2712
C11,0.0317,-0.2971,-0.2176,1635,208,-29
C12,-0.0922,-0.2688,-0.1613,278,96,59
C13,-0.1015,-0.1806,-0.0543,-49,-18,-2
H14,-0.0046,0.0846,-0.1200,1,0,-9
H15,0.0297,0.1964,0.2615,-7,5,-15
H16,-0.1381,0.2055,0.2180,8,1,-7
H17,-0.0263,0.3315,-0.0326,1,0,1
H18,0.0915,-0.0252,0.1734,0,0,4
H19,-0.0816,-0.0474,0.1766,7,-4,-13
H20,0.2257,-0.1021,-0.0197,-32,99,126
H21,0.2428,-0.2586,-0.2097,3265,-732,-1458
H22,0.0392,-0.3660,-0.3005,-144,-61,-53
H23,-0.1815,-0.3155,-0.2005,52,-2,-14
H24,-0.1982,-0.1589,-0.0107,10,4,2

C=CCC(=N)OCCCO

Energy above the relaxed shape: 1068.7 kJ/mol

atom,x (nm),y (nm),z (nm),Fx (kJ/mol/nm),Fy (kJ/mol/nm),Fz (kJ/mol/nm)
C1,0.1734,0.2305,-0.2817,11156,3323,-6097
C2,0.0805,0.1830,-0.2200,-7213,-5066,3094
C3,0.0275,0.0254,-0.2057,3010,5979,-14024
C4,0.0203,-0.0042,-0.0807,2120,-466,10465
N5,0.0714,0.0684,0.0248,-11368,-18133,3657
O6,-0.0225,-0.1284,-0.0794,-2826,-1305,4813
C7,-0.0661,-0.1804,0.0705,11306,-5565,-4138
C8,-0.1452,-0.1216,0.1623,-9245,3140,-932
C9,-0.1091,-0.0962,0.2962,4883,144,4691
O10,-0.0012,0.0140,0.2963,-4538,-3883,11265
H11,0.2190,0.3361,-0.3057,-2077,-1356,1143
H12,0.2631,0.1712,-0.3261,-1818,-32,605
H13,0.0120,0.2514,-0.1834,-1603,1049,1047
H14,-0.0784,0.0201,-0.2788,3040,-153,2287
H15,0.1282,-0.0295,-0.2752,-3170,931,2106
H16,0.1114,0.1318,-0.0026,8969,15224,-6582
H17,-0.0577,-0.2974,0.0443,-1240,2692,671
H18,0.0578,-0.1756,0.1269,-3135,-4,-1629
H19,-0.1856,-0.0149,0.1113,809,-2402,1309
H20,-0.2423,-0.1869,0.1708,1106,1200,-273
H21,-0.1842,-0.0595,0.3681,91,-357,-826
H22,-0.0610,-0.2153,0.3600,-1095,3363,-1934
H23,0.0183,0.0263,0.2169,2838,1678,-10717